## Dumbbell cut from zinc sulfide, Zn12S12, computed

Root-mean-square spreads of the atoms along three axes (Å): as cut 5.1 × 1.6 × 1.5, relaxed 3.5 × 1.6 × 1.4

Energy released: 18.3 eV, ±2%

As cut (Å):
S -6.75 -1.36 1.33
Zn -5.35 -2.65 2.70
Zn -5.37 -0.01 -0.01
S -4.03 -1.35 -1.33
S -4.04 -1.36 4.06
S -4.05 1.33 1.35
Zn -2.70 -2.69 0.01
Zn -2.69 0.01 2.67
S -1.35 -1.34 1.32
Zn -0.01 -0.02 0.00
S 1.33 1.34 1.34
Zn 2.69 -0.00 2.70
S 4.05 -1.33 1.38
S 4.05 1.34 -1.36
Zn 5.38 -2.71 2.70
Zn 5.37 -0.02 -0.03
Zn 5.38 2.71 2.70
S 6.73 -1.35 -1.35
S 6.71 -1.37 4.04
S 6.72 1.31 1.37
Zn 8.09 -2.70 0.02
Zn 8.10 0.02 2.70
Zn 8.07 2.68 -0.00
S 9.43 -1.35 1.35

Relaxed (Å):
S -4.65 1.26 0.63
Zn -3.99 0.01 2.25
Zn -2.68 1.16 -0.22
S -0.97 0.93 -1.60
S -3.09 -1.37 3.62
S -0.75 0.94 1.49
Zn -0.01 -0.64 -0.32
Zn -1.38 -1.33 2.24
S -0.43 -2.69 0.61
Zn 1.40 -2.67 1.90
S 1.41 -1.14 3.65
Zn 1.45 0.56 2.07
S 3.61 -3.35 1.80
S 2.39 -0.16 -0.10
Zn 3.64 -1.52 3.25
Zn 3.77 -2.03 0.03
Zn 3.85 1.52 2.38
S 5.32 -1.34 -1.54
S 5.03 0.15 3.83
S 5.47 2.06 0.83
Zn 7.03 -1.31 -0.19
Zn 6.54 0.35 2.12
Zn 4.52 0.62 -0.57
S 8.26 -0.89 1.48

## Elephant cut from germanium, Ge85H70, heated, 1.5 ps at each temperature

| temperature (K) | bonds left from before heating | pieces | outcome |
| --- | --- | --- | --- |
| 300 | 100% | 1 | holds its shape |
| 700 | 100% | 1 | holds its shape |
| 1100 | 100% | 1 | holds its shape |
| 1600 | 100% | 1 | holds its shape |
| 2200 | 97% | 2 | loses a piece |

Pieces at the end of 2200 K: Ge85H69 and H

## Tree cut from calcium oxide, Ca12O12, heated, 1.5 ps at each temperature

| temperature (K) | bonds left from before heating | pieces | outcome |
| --- | --- | --- | --- |
| 300 | 93% | 1 | bends but holds |
| 700 | 93% | 1 | bends but holds |
| 1100 | 93% | 1 | bends but holds |
| 1600 | 88% | 1 | bends but holds |
| 2200 | 88% | 1 | bends but holds |